# Computed geometry and vibrations of CC(=O)C[C@H](N)C(=O)NCOC(F)(F)F, C7H11F3N2O3 (gas phase, Å, at the energy minimum)

26
CC(=O)C[C@H](N)C(=O)NCOC(F)(F)F
C 0.3698 0.7002 -1.3389
C -1.3054 0.5185 2.0228
H 2.8492 -2.4050 -2.7897
F -3.0750 1.3130 4.0104
O -0.8415 -1.0512 -0.2288
H -1.3702 -0.5650 2.0651
O 2.5007 -0.6647 -0.1788
H 0.3947 -1.1282 -2.4889
H -0.1060 1.8036 0.8363
F -3.6652 -0.5077 3.0430
N -0.5299 0.8926 0.9089
N 1.1747 1.8337 -0.9005
H 3.4336 -2.8094 -1.1491
H -0.4136 1.0913 -1.9927
C -0.3874 0.0755 -0.1675
H 2.0362 1.4925 -0.4932
C -3.4883 0.8027 2.8394
H 1.4038 2.4325 -1.6803
O -2.6396 1.0616 1.8418
H 1.7652 -3.1781 -1.6437
H 1.6413 0.0214 -2.9466
C 2.5865 -2.4655 -1.7337
F -4.6588 1.3402 2.5484
C 1.1053 -0.4032 -2.0929
C 2.1103 -1.1342 -1.2284
H -0.8903 0.9326 2.9377

Frequencies (harmonic, cm-1): 17, 25, 31, 43, 68, 90, 118, 139, 180, 196, 224, 273, 314, 335, 346, 433, 439, 446, 464, 480, 528, 568, 620, 625, 649, 665, 708, 763, 824, 838, 877, 897, 902, 989, 1004, 1037, 1062, 1124, 1143, 1173, 1185, 1199, 1210, 1237, 1263, 1264, 1313, 1324, 1338, 1384, 1409, 1419, 1445, 1461, 1473, 1486, 1514, 1565, 1650, 1763, 1767, 3039, 3044, 3053, 3094, 3104, 3116, 3164, 3166, 3511, 3601, 3605
Zero-point energy: 124.1 kcal/mol
Entropy at 298.15 K (vibrations below 60 cm^-1 counted as 60): 532.5 J/(mol K)
Rotational constants (GHz): 1.446, 0.226, 0.218